**Conformers (calculated, isolated molecules, atoms numbered as in the SMILES, hydrogens last, ±0.4 kJ/mol)**

OB(O)[C@@H]1C[C@H]1[C@@H]1CO1:

conformer,shape,ΔE (kJ/mol)
1,H10-O1-B2-O3 178°; O1-B2-O3-H11 -1°; O1-B2-C4-C5 -154°; C5-C6-C7-C8 -126°,0.0
2,H10-O1-B2-O3 180°; O1-B2-O3-H11 0°; O1-B2-C4-C5 -146°; C5-C6-C7-C8 9°,4.6
3,H10-O1-B2-O3 -1°; O1-B2-O3-H11 1°; O1-B2-C4-C5 32°; C5-C6-C7-C8 -123°,11.8
4,H10-O1-B2-O3 0°; O1-B2-O3-H11 0°; O1-B2-C4-C5 33°; C5-C6-C7-C8 6°,15.4

18
OB(O)[C@@H]1C[C@H]1[C@@H]1CO1 conformer 1, 0.0 kJ/mol
O 2.469 0.066 -2.200
B 1.194 -0.238 -1.806
O 0.217 -0.228 -2.758
C 0.795 -0.582 -0.348
C -0.421 -1.455 -0.101
C -0.506 0.002 0.187
C -0.528 0.450 1.598
C -1.576 1.325 2.116
O -0.271 1.839 1.830
H 3.097 0.066 -1.479
H 0.562 0.019 -3.618
H 1.575 -0.670 0.399
H -0.378 -2.130 0.741
H -0.945 -1.826 -0.969
H -1.072 0.614 -0.502
H -0.023 -0.209 2.299
H -1.835 1.295 3.167
H -2.355 1.662 1.443

18
OB(O)[C@@H]1C[C@H]1[C@@H]1CO1 conformer 2, 4.6 kJ/mol
O 2.642 1.206 -1.520
B 2.019 0.669 -0.426
O 2.807 0.217 0.592
C 0.481 0.545 -0.277
C -0.138 0.690 1.104
C -0.095 -0.651 0.474
C -1.316 -1.301 -0.067
C -2.601 -0.620 -0.207
O -2.393 -1.568 0.841
H 2.032 1.502 -2.195
H 3.739 0.344 0.404
H -0.151 0.896 -1.086
H -1.086 1.199 1.172
H 0.540 0.867 1.925
H 0.639 -1.338 0.874
H -1.127 -2.126 -0.746
H -3.284 -0.937 -0.984
H -2.708 0.406 0.121

18
OB(O)[C@@H]1C[C@H]1[C@@H]1CO1 conformer 3, 11.8 kJ/mol
O 2.030 -0.349 1.709
B 2.082 0.191 0.450
O 3.230 0.302 -0.284
C 0.758 0.697 -0.167
C -0.318 1.259 0.745
C -0.518 -0.080 0.124
C -1.510 -0.217 -0.965
C -2.627 -1.155 -0.878
O -1.491 -1.444 -1.700
H 2.865 -0.662 2.057
H 4.019 -0.037 0.140
H 0.803 1.135 -1.155
H -0.905 2.081 0.362
H -0.103 1.294 1.801
H -0.417 -0.944 0.766
H -1.635 0.664 -1.590
H -3.544 -0.957 -1.418
H -2.719 -1.778 0.003

18
OB(O)[C@@H]1C[C@H]1[C@@H]1CO1 conformer 4, 15.4 kJ/mol
O 2.060 1.498 1.158
B 1.903 0.159 0.912
O 2.730 -0.809 1.412
C 0.718 -0.275 0.019
C 0.255 0.637 -1.105
C -0.595 0.495 0.102
C -1.865 -0.274 0.086
C -2.330 -1.050 -1.061
O -2.928 0.209 -0.746
H 2.799 1.728 1.721
H 3.452 -0.490 1.955
H 0.603 -1.333 -0.178
H 0.780 1.572 -1.228
H -0.064 0.167 -2.022
H -0.594 1.338 0.781
H -2.211 -0.596 1.063
H -2.962 -1.913 -0.894
H -1.751 -1.063 -1.975

OB(O)[C@@H]1C[C@H]1[C@H]1CO1:

conformer,shape,ΔE (kJ/mol)
1,H10-O1-B2-O3 0°; O1-B2-O3-H11 180°; O1-B2-C4-C5 30°; C5-C6-C7-C8 -171°,0.0
2,H10-O1-B2-O3 180°; O1-B2-O3-H11 0°; O1-B2-C4-C5 31°; C5-C6-C7-C8 -171°,3.9
3,H10-O1-B2-O3 0°; O1-B2-O3-H11 0°; O1-B2-C4-C5 -148°; C5-C6-C7-C8 -171°,10.7
4,H10-O1-B2-O3 180°; O1-B2-O3-H11 179°; O1-B2-C4-C5 -150°; C5-C6-C7-C8 -169°,12.8

18
OB(O)[C@@H]1C[C@H]1[C@H]1CO1 conformer 1, 0.0 kJ/mol
O 0.742 2.485 -0.878
B 0.790 1.266 -1.484
O 1.683 1.100 -2.509
C -0.155 0.150 -0.970
C -1.491 0.536 -0.359
C -0.401 0.057 0.531
C -0.500 -1.296 1.125
C 0.432 -1.757 2.150
O -0.902 -1.366 2.495
H 1.372 3.100 -1.260
H 1.665 0.222 -2.886
H -0.149 -0.808 -1.478
H -1.734 1.587 -0.336
H -2.321 -0.133 -0.532
H 0.094 0.795 1.147
H -0.972 -2.044 0.493
H 0.641 -2.813 2.258
H 1.205 -1.081 2.494

18
OB(O)[C@@H]1C[C@H]1[C@H]1CO1 conformer 2, 3.9 kJ/mol
O -0.132 -0.329 -2.810
B 0.059 -1.199 -1.769
O 0.667 -2.385 -2.043
C -0.374 -0.904 -0.308
C -1.592 -0.044 -0.027
C -0.235 0.504 0.247
C 0.208 0.652 1.653
C 1.443 1.348 2.001
O 0.169 1.972 2.199
H -0.566 0.487 -2.565
H 0.891 -2.462 -2.973
H -0.195 -1.690 0.414
H -2.148 0.345 -0.869
H -2.201 -0.313 0.823
H 0.146 1.268 -0.420
H -0.154 -0.116 2.331
H 1.972 1.090 2.909
H 2.041 1.779 1.208

18
OB(O)[C@@H]1C[C@H]1[C@H]1CO1 conformer 3, 10.7 kJ/mol
O 0.315 -3.132 -0.037
B 0.228 -1.944 0.635
O -0.291 -1.819 1.898
C 0.738 -0.661 -0.060
C 1.342 0.448 0.786
C -0.006 0.644 0.189
C -0.157 1.578 -0.950
C -1.468 1.973 -1.456
O -0.696 2.869 -0.650
H -0.014 -3.895 0.441
H -0.603 -2.630 2.298
H 1.156 -0.765 -1.052
H 1.402 0.281 1.850
H 2.162 1.003 0.354
H -0.854 0.598 0.859
H 0.683 1.604 -1.639
H -1.583 2.272 -2.490
H -2.354 1.578 -0.974

18
OB(O)[C@@H]1C[C@H]1[C@H]1CO1 conformer 4, 12.8 kJ/mol
O -0.153 -2.830 1.696
B -0.613 -1.577 1.419
O -1.948 -1.404 1.632
C 0.316 -0.440 0.890
C 0.012 1.011 1.218
C -0.210 0.518 -0.169
C 0.716 0.957 -1.239
C 0.435 0.706 -2.650
O 0.248 2.009 -2.086
H 0.784 -2.925 1.534
H -2.258 -0.518 1.449
H 1.374 -0.658 0.793
H 0.854 1.667 1.382
H -0.847 1.222 1.839
H -1.232 0.377 -0.497
H 1.753 1.066 -0.936
H -0.480 0.191 -2.917
H 1.250 0.628 -3.358

COC[P@@](C)C(F)(F)[C@@]1(C)CCCO[C@@H](S)C1:

conformer,shape,ΔE (kJ/mol)
1,C1-O2-C3-P4 82°; O2-C3-P4-C5 79°; C3-P4-C6-F7 -140°; P4-C6-C9-C10 64°; O14-C15-S16-H36 -64°,0.0
2,C1-O2-C3-P4 -174°; O2-C3-P4-C5 -44°; C3-P4-C6-F7 -78°; P4-C6-C9-C10 60°; O14-C15-S16-H36 -63°,2.2
3,C1-O2-C3-P4 180°; O2-C3-P4-C5 -58°; C3-P4-C6-F7 -163°; P4-C6-C9-C10 62°; O14-C15-S16-H36 -65°,4.7
4,C1-O2-C3-P4 -74°; O2-C3-P4-C5 158°; C3-P4-C6-F7 -43°; P4-C6-C9-C10 -60°; O14-C15-S16-H36 75°,7.0
5,C1-O2-C3-P4 179°; O2-C3-P4-C5 66°; C3-P4-C6-F7 45°; P4-C6-C9-C10 -58°; O14-C15-S16-H36 66°,7.1

COC[P@@](C)C(F)(F)[C@@]1(C)CCCO[C@H](S)C1:

conformer,shape,ΔE (kJ/mol)
1,C1-O2-C3-P4 -70°; O2-C3-P4-C5 174°; C3-P4-C6-F7 -136°; P4-C6-C9-C10 54°; O14-C15-S16-H36 -172°,0.0
2,C1-O2-C3-P4 -74°; O2-C3-P4-C5 159°; C3-P4-C6-F7 -151°; P4-C6-C9-C10 -177°; O14-C15-S16-H36 64°,0.6
3,C1-O2-C3-P4 -73°; O2-C3-P4-C5 158°; C3-P4-C6-F7 -152°; P4-C6-C9-C10 -57°; O14-C15-S16-H36 -71°,2.0
4,C1-O2-C3-P4 180°; O2-C3-P4-C5 -53°; C3-P4-C6-F7 -169°; P4-C6-C9-C10 57°; O14-C15-S16-H36 66°,2.6
5,C1-O2-C3-P4 176°; O2-C3-P4-C5 62°; C3-P4-C6-F7 -41°; P4-C6-C9-C10 60°; O14-C15-S16-H36 -69°,5.4

COC[P@@](C)C(F)(F)[C@]1(C)CCCO[C@@H](S)C1:

conformer,shape,ΔE (kJ/mol)
1,C1-O2-C3-P4 82°; O2-C3-P4-C5 72°; C3-P4-C6-F7 50°; P4-C6-C9-C10 59°; O14-C15-S16-H36 -62°,0.0
2,C1-O2-C3-P4 80°; O2-C3-P4-C5 80°; C3-P4-C6-F7 -142°; P4-C6-C9-C10 -176°; O14-C15-S16-H36 -57°,2.3
3,C1-O2-C3-P4 -74°; O2-C3-P4-C5 168°; C3-P4-C6-F7 37°; P4-C6-C9-C10 -59°; O14-C15-S16-H36 -60°,3.1
4,C1-O2-C3-P4 -178°; O2-C3-P4-C5 84°; C3-P4-C6-F7 -142°; P4-C6-C9-C10 -176°; O14-C15-S16-H36 -59°,3.8
5,C1-O2-C3-P4 -113°; O2-C3-P4-C5 -38°; C3-P4-C6-F7 39°; P4-C6-C9-C10 -178°; O14-C15-S16-H36 -55°,8.2

COC[P@@](C)C(F)(F)[C@]1(C)CCCO[C@H](S)C1:

conformer,shape,ΔE (kJ/mol)
1,C1-O2-C3-P4 81°; O2-C3-P4-C5 76°; C3-P4-C6-F7 -28°; P4-C6-C9-C10 -55°; O14-C15-S16-H36 59°,0.0
2,C1-O2-C3-P4 179°; O2-C3-P4-C5 67°; C3-P4-C6-F7 47°; P4-C6-C9-C10 180°; O14-C15-S16-H36 60°,0.0
3,C1-O2-C3-P4 177°; O2-C3-P4-C5 156°; C3-P4-C6-F7 -39°; P4-C6-C9-C10 -59°; O14-C15-S16-H36 -90°,4.8
4,C1-O2-C3-P4 80°; O2-C3-P4-C5 78°; C3-P4-C6-F7 -140°; P4-C6-C9-C10 64°; O14-C15-S16-H36 -92°,5.1
5,C1-O2-C3-P4 178°; O2-C3-P4-C5 70°; C3-P4-C6-F7 -145°; P4-C6-C9-C10 -56°; O14-C15-S16-H36 -91°,6.3